# Computed bond lengths and angles (isolated molecules, atoms numbered as in the SMILES, hydrogens last)

## C=C[C@@H](N/C=C\N(C)C)OC

bond: length (Å)
- C1=C2: 1.330
- C2-C3: 1.498
- C3-N4: 1.425
- N4-C5: 1.393
- C5=C6: 1.337
- C6-N7: 1.423
- N7-C8: 1.459
- N7-C9: 1.451
- C3-O10: 1.427
- O10-C11: 1.412

angle: value (degrees)
- C1-C2-C3: 123.8
- C2-C3-N4: 110.0
- C2-C3-O10: 110.5
- N4-C3-O10: 109.5
- C3-N4-C5: 117.6
- N4-C5-C6: 122.8
- C5-C6-N7: 120.4
- C6-N7-C8: 111.7
- C6-N7-C9: 111.7
- C8-N7-C9: 111.1
- C3-O10-C11: 112.7

## C=C[C@@H](N/C=C/N(C)C)c1ccco1

bond: length (Å)
- C1=C2: 1.331
- C2-C3: 1.503
- C3-N4: 1.463
- N4-C5: 1.414
- C5=C6: 1.341
- C6-N7: 1.399
- N7-C8: 1.451
- N7-C9: 1.445
- C3-C10: 1.496
- C10:C11: 1.356
- C11:C12: 1.434
- C12:C13: 1.354
- C13:O14: 1.361
- O14:C10: 1.361

angle: value (degrees)
- C1-C2-C3: 123.6
- C2-C3-N4: 108.9
- C2-C3-C10: 110.4
- N4-C3-C10: 109.0
- C3-N4-C5: 115.0
- N4-C5-C6: 123.0
- C5-C6-N7: 126.6
- C6-N7-C8: 113.1
- C6-N7-C9: 115.3
- C8-N7-C9: 112.5
- C3-C10-C11: 133.4
- C3-C10-O14: 116.1
- C11-C10-O14: 110.4
- C10-C11-C12: 106.1

## C=C[C@@H](N/C=C\N(C)C)c1ccco1

bond: length (Å)
- C1=C2: 1.330
- C2-C3: 1.503
- C3-N4: 1.458
- N4-C5: 1.395
- C5=C6: 1.339
- C6-N7: 1.421
- N7-C8: 1.460
- N7-C9: 1.451
- C3-C10: 1.495
- C10:C11: 1.356
- C11:C12: 1.434
- C12:C13: 1.354
- C13:O14: 1.361
- O14:C10: 1.361

angle: value (degrees)
- C1-C2-C3: 123.5
- C2-C3-N4: 108.7
- C2-C3-C10: 110.5
- N4-C3-C10: 109.1
- C3-N4-C5: 116.9
- N4-C5-C6: 122.6
- C5-C6-N7: 120.6
- C6-N7-C8: 111.9
- C6-N7-C9: 111.8
- C8-N7-C9: 111.0
- C3-C10-C11: 133.4
- C3-C10-O14: 116.1
- C11-C10-O14: 110.5
- C10-C11-C12: 106.1

## C=C[C@@H](N/C=C\N)C(=O)OC

bond: length (Å)
- C1=C2: 1.330
- C2-C3: 1.517
- C3-N4: 1.439
- N4-C5: 1.403
- C5=C6: 1.337
- C6-N7: 1.410
- C3-C8: 1.518
- C8=O9: 1.202
- C8-O10: 1.339
- O10-C11: 1.434

angle: value (degrees)
- C1-C2-C3: 124.0
- C2-C3-N4: 116.7
- C2-C3-C8: 107.1
- N4-C3-C8: 108.0
- C3-N4-C5: 117.6
- N4-C5-C6: 121.8
- C5-C6-N7: 121.8
- C3-C8-O9: 124.6
- C3-C8-O10: 111.1
- O9-C8-O10: 124.2
- C8-O10-C11: 114.3